Calculated geometry and vibrations (gas phase, Å, at the energy minimum)

C=CC[C@H](C=C)S/C=C/N(C)C, C10H17NS:

Harmonic vibrations (cm^-1): 29, 34, 57, 70, 88, 100, 140, 167, 194, 224, 230, 259, 270, 305, 339, 352, 378, 418, 454, 507, 518, 635, 640, 784, 802, 855, 858, 905, 931, 934, 955, 957, 978, 1023, 1024, 1064, 1088, 1101, 1117, 1130, 1171, 1185, 1219, 1228, 1255, 1303, 1316, 1320, 1323, 1342, 1351, 1392, 1450, 1456, 1462, 1472, 1488, 1493, 1497, 1516, 1528, 1655, 1685, 1692, 2986, 2993, 3023, 3055, 3087, 3087, 3088, 3133, 3136, 3139, 3140, 3148, 3158, 3170, 3185, 3233, 3234
Zero-point energy: 156.8 kcal/mol
Entropy at 298.15 K (vibrations below 60 cm^-1 counted as 60): 517.6 J/(mol K)
Rotational constants (GHz): 1.248, 0.367, 0.346

29
C10H17NS
H 0.445 -4.897 -0.431
H -0.480 2.725 -2.994
S 1.849 0.907 -0.221
C 0.297 1.843 -0.508
H 1.070 -0.583 1.567
C -1.648 2.968 0.623
H 0.202 2.454 1.553
C 0.439 -3.101 1.577
H -0.894 0.188 -1.320
H -2.651 4.760 1.094
H 1.372 -3.038 2.150
H 0.653 2.808 -0.876
H 1.376 -1.638 -1.303
C -0.831 1.735 -2.735
C 1.126 -1.689 -0.250
C 1.267 -0.579 0.504
H 2.129 -4.398 -0.186
H -2.408 2.656 -0.085
C 1.147 -4.074 -0.549
H -0.007 -4.080 1.738
C -1.790 4.129 1.260
H -0.247 -2.343 1.951
H -1.430 1.212 -3.467
N 0.657 -2.910 0.162
H 1.231 -3.839 -1.608
C -0.477 2.053 0.799
H -0.819 1.075 1.150
H -1.047 4.476 1.967
C -0.530 1.182 -1.561

C=CC[C@H](C=C)S/C=C/OC(F)(F)F, C9H11F3OS:

Harmonic vibrations (cm^-1): 13, 26, 43, 58, 69, 84, 98, 113, 145, 197, 245, 266, 296, 320, 358, 379, 402, 448, 477, 494, 624, 633, 638, 655, 686, 808, 820, 855, 858, 923, 938, 941, 941, 949, 961, 1018, 1020, 1066, 1108, 1146, 1177, 1211, 1215, 1233, 1263, 1281, 1311, 1323, 1323, 1330, 1350, 1352, 1457, 1463, 1491, 1686, 1686, 1693, 3025, 3067, 3086, 3142, 3143, 3151, 3160, 3180, 3219, 3238, 3239
Zero-point energy: 116.7 kcal/mol
Entropy at 298.15 K (vibrations below 60 cm^-1 counted as 60): 536.5 J/(mol K)
Rotational constants (GHz): 1.307, 0.201, 0.196

25
C9H11F3OS
C -2.457 0.044 1.407
H 0.314 -0.417 -2.817
H 2.901 -0.730 1.983
H -0.624 -0.817 1.969
C 1.099 -0.762 -2.143
H 1.163 -1.849 -2.243
C 2.223 -0.279 1.274
F -4.049 1.368 4.145
H 2.021 0.779 1.377
H -3.177 0.308 0.647
C 2.536 0.778 -3.483
S -0.959 -1.159 -0.448
O -2.797 0.353 2.715
C 0.703 -0.435 -0.699
H 0.617 0.646 -0.577
H 3.274 -0.439 -1.952
H 3.496 1.211 -3.720
F -4.981 0.592 2.365
C 1.658 -0.994 0.301
C -1.313 -0.587 1.165
H 1.862 -2.057 0.213
C 2.403 -0.131 -2.519
F -3.721 2.321 2.241
C -3.874 1.149 2.859
H 1.683 1.109 -4.061